Geometry and vibrations (calculated, isolated molecules, Å, at the energy minimum)

**O=S(=O)(c1ccns1)[C@]12CC[C@H]3CCC[C@H]3[C@@H]1NCO2, C13H18N2O3S2**

38
O=S(=O)(c1ccns1)[C@]12CC[C@H]3CCC[C@H]3[C@@H]1NCO2
O -1.763 -1.984 -1.003
S -1.055 -0.801 -1.411
O 0.180 -0.933 -2.130
C -2.122 0.153 -2.436
C -1.852 0.412 -3.756
C -2.943 1.096 -4.340
N -3.966 1.349 -3.543
S -3.659 0.773 -2.040
C -0.875 0.300 0.048
C -0.061 1.531 -0.339
C 1.376 1.425 0.210
C 1.981 0.010 0.206
C 3.300 -0.006 0.993
C 2.881 -0.347 2.420
C 1.853 -1.459 2.211
C 1.085 -1.050 0.939
C -0.249 -0.414 1.249
N -1.334 -1.231 1.769
C -2.469 -0.365 1.596
O -2.197 0.533 0.457
H -0.940 0.118 -4.251
H -2.992 1.423 -5.368
H -0.567 2.401 0.080
H -0.048 1.658 -1.421
H 2.024 2.078 -0.375
H 1.397 1.815 1.230
H 2.129 -0.295 -0.828
H 3.951 -0.795 0.611
H 3.841 0.937 0.911
H 3.713 -0.651 3.053
H 2.412 0.520 2.892
H 2.372 -2.402 2.037
H 1.183 -1.604 3.058
H 0.926 -1.912 0.289
H -0.088 0.389 1.979
H -1.448 -2.036 1.163
H -2.599 0.287 2.457
H -3.377 -0.922 1.387

Vibrational wavenumbers, cm⁻¹: 31, 35, 74, 77, 104, 129, 145, 166, 210, 224, 230, 253, 268, 293, 302, 324, 356, 373, 411, 423, 458, 514, 525, 555, 573, 589, 610, 645, 667, 705, 724, 728, 778, 797, 828, 847, 851, 862, 879, 896, 908, 926, 931, 943, 959, 972, 1019, 1033, 1034, 1043, 1055, 1058, 1086, 1090, 1118, 1142, 1155, 1162, 1173, 1198, 1202, 1218, 1237, 1247, 1253, 1266, 1273, 1295, 1305, 1313, 1318, 1334, 1347, 1352, 1355, 1362, 1368, 1374, 1393, 1398, 1426, 1433, 1488, 1494, 1498, 1503, 1513, 1519, 1528, 1532, 2994, 3034, 3041, 3042, 3050, 3059, 3064, 3074, 3083, 3092, 3100, 3106, 3109, 3112, 3148, 3211, 3244, 3516
Zero-point energy: 8.474 eV
Entropy at 298.15 K (vibrations below 60 cm^-1 counted as 60): 551.8 J/(mol K)
Rotational constants (GHz): 0.677, 0.213, 0.194

**CC(C)CN(C)C(=O)CC(C)(C)C, C11H23NO**

36
CC(C)CN(C)C(=O)CC(C)(C)C
C 2.556 0.866 -0.257
C 2.704 -0.559 -0.773
C 3.307 -0.577 -2.170
C 1.361 -1.292 -0.794
N 0.731 -1.395 0.508
C 1.437 -2.176 1.507
C -0.344 -0.667 0.930
O -0.695 -0.703 2.102
C -1.078 0.152 -0.121
C -2.342 0.890 0.337
C -3.400 -0.089 0.842
C -2.895 1.618 -0.890
C -2.019 1.926 1.412
H 1.932 1.454 -0.933
H 2.099 0.890 0.733
H 3.527 1.355 -0.193
H 3.374 -1.103 -0.101
H 4.284 -0.095 -2.180
H 2.664 -0.041 -2.871
H 3.430 -1.596 -2.539
H 1.515 -2.304 -1.180
H 0.690 -0.787 -1.484
H 0.724 -2.562 2.228
H 1.946 -3.000 1.008
H 2.175 -1.579 2.045
H -1.345 -0.514 -0.948
H -0.380 0.885 -0.534
H -3.058 -0.608 1.733
H -4.319 0.448 1.080
H -3.637 -0.829 0.074
H -3.804 2.161 -0.628
H -2.173 2.338 -1.279
H -3.140 0.916 -1.689
H -2.912 2.506 1.649
H -1.256 2.623 1.057
H -1.659 1.449 2.319

Vibrational wavenumbers, cm⁻¹: 32, 46, 61, 74, 116, 136, 166, 175, 229, 230, 236, 257, 267, 282, 284, 308, 327, 343, 384, 399, 407, 414, 440, 454, 504, 588, 684, 777, 826, 839, 904, 926, 933, 941, 951, 956, 964, 967, 980, 1011, 1056, 1067, 1115, 1143, 1162, 1168, 1198, 1208, 1239, 1280, 1296, 1316, 1329, 1339, 1360, 1381, 1397, 1398, 1400, 1409, 1423, 1425, 1441, 1459, 1472, 1483, 1491, 1494, 1496, 1500, 1501, 1505, 1508, 1512, 1517, 1518, 1532, 1534, 1709, 3018, 3020, 3021, 3023, 3025, 3026, 3028, 3029, 3034, 3065, 3088, 3091, 3094, 3098, 3098, 3102, 3103, 3114, 3116, 3126, 3143, 3146, 3158
Zero-point energy: 8.950 eV
Entropy at 298.15 K (vibrations below 60 cm^-1 counted as 60): 531.0 J/(mol K)
Rotational constants (GHz): 1.200, 0.442, 0.380

**CC(=O)OCN=C=N, C4H6N2O2**

14
CC(=O)OCN=C=N
C 1.089 1.316 -1.388
C 0.270 0.913 -0.203
O 0.545 1.109 0.950
O -0.855 0.265 -0.596
C -1.699 -0.184 0.462
N -1.262 -1.410 1.069
C -0.123 -1.836 1.027
N 0.949 -2.419 0.910
H 1.928 1.919 -1.059
H 0.475 1.869 -2.094
H 1.449 0.420 -1.890
H -2.665 -0.352 -0.001
H -1.765 0.585 1.227
H 1.665 -2.194 1.587

Vibrational wavenumbers, cm⁻¹: 56, 71, 85, 126, 168, 302, 385, 479, 502, 589, 606, 643, 735, 848, 930, 965, 1000, 1067, 1074, 1119, 1260, 1326, 1385, 1409, 1441, 1480, 1487, 1504, 1808, 2206, 3068, 3097, 3144, 3166, 3184, 3583
Zero-point energy: 2.870 eV
Entropy at 298.15 K (vibrations below 60 cm^-1 counted as 60): 386.3 J/(mol K)
Rotational constants (GHz): 3.223, 1.649, 1.346